Computed oxime formation with NO by substituent (isolated molecules, 298.15 K, ±2 kJ/mol):

| substituent | molecule | product | reaction enthalpy (kJ/mol) |
| --- | --- | --- | --- |
| cyano | N#CC(=O)CCC(=O)O | N#CC(CCC(=O)O)=NO + O | -56 |
| cyanomethyl | N#CCC(=O)CCC(=O)O | N#CCC(CCC(=O)O)=NO + O | -45 |
| 4-(trifluoromethyl)phenyl | O=C(O)CCC(=O)c1ccc(C(F)(F)F)cc1 | O=C(O)CCC(=NO)c1ccc(C(F)(F)F)cc1 + O | -38 |
| dimethylphosphino | CP(C)C(=O)CCC(=O)O | CP(C)C(CCC(=O)O)=NO + O | -39 |
| H | O=CCCC(=O)O | O=C(O)CCC=NO + O | -50 |
| carboxy | O=C(O)CCC(=O)C(=O)O | O=C(O)CCC(=NO)C(=O)O + O | -51 |
| oxiranyl | O=C(O)CCC(=O)C1CO1 | O=C(O)CCC(=NO)C1CO1 + O | -39 |
| propargyl | C#CCC(=O)CCC(=O)O | C#CCC(CCC(=O)O)=NO + O | -41 |